Electron affinities of radicals (calculated, gas phase, 298.15 K, ±0.02 eV)

radical,anion,electron affinity (eV)
COC=C[C](C=O)c1ccc(F)cc1,COC=C[C-](C=O)c1ccc(F)cc1,1.996
O=C1[CH]CC(O)CC1C(F)(F)F,O=C1[CH-]CC(O)CC1C(F)(F)F,2.176
[O]C1CCC(=O)C(C(F)(F)F)C1,O=C1CCC([O-])CC1C(F)(F)F,2.815
O=C1CCC(O)C[C]1C(F)(F)F,O=C1CCC(O)C[C-]1C(F)(F)F,2.594
[NH]S(=O)(=O)Cc1ccncc1,[NH-]S(=O)(=O)Cc1ccncc1,3.587
NS(=O)(=O)[CH]c1ccncc1,NS(=O)(=O)[CH-]c1ccncc1,2.694